Acidities of CC(=O)NC=C=CCl (calculated, gas phase, 298.15 K, ±0.02 eV):

| ion formed | atom | deprotonation enthalpy (eV) |
| --- | --- | --- |
| CC(=O)[N-]C=C=CCl | N | 14.977 |
| [CH2-]C(=O)NC=C=CCl | C | 15.643 |